## Bonds broken and formed (computed, gas phase, 298.15 K, bond dissociation enthalpies in kcal/mol, ±0.6 kcal/mol)

CN(C)CCc1cccc(C(F)(F)F)c1 + OO -> CN(C)CO + OCc1cccc(C(F)(F)F)c1
Broken: C-C in CN(C)CCc1cccc(C(F)(F)F)c1 69.3, O-O in OO 50.1
Formed: C-O in CN(C)CO 90.2, C-O in OCc1cccc(C(F)(F)F)c1 81.2
ΔH = 119.4 - 171.4 = -52.0 kcal/mol